## Calculated enthalpies of isomers (isolated molecules, 298.15 K)

### C5H12N2O (±0.18 kcal/mol)

| isomer | relative enthalpy (kcal/mol) |
| --- | --- |
| CCC/C(CN)=N\O | 0.0 |
| CCC/C(CN)=N/O | 0.7 |

### C15H26N2O3S (±0.9 kcal/mol)

| isomer | relative enthalpy (kcal/mol) |
| --- | --- |
| CC(=O)N[C@@H]1CC[C@H]2[C@@H](C)[C@@H]3CNCC[C@]3(S(C)(=O)=O)[C@H]21 | 0.0 |
| O=C(O)[C@@H]1CC[C@@H]2CCCN[C@@]21[C@H](O)N1CCCSCC1 | 9.0 |
| C=C[C@@]1(S(N)(=O)=O)CC[C@@H](N(C)[C@]23CCC[C@H]2CCO3)C1 | 32.6 |
| O=S(=O)(N[C@@H]1C[C@@H]2C[C@@H]2O1)[C@@H]1CCCN[C@@H]2CCCC[C@@H]12 | 42.4 |
| CCOC[C@@H](C)[C@]12CCC[C@@]1([N+](=O)[O-])[C@@H]1NCC[C@@H]1SC2 | 83.6 |

### C9H14O2 (±0.2 kcal/mol)

| isomer | relative enthalpy (kcal/mol) |
| --- | --- |
| CC(=O)[C@@H]1CCCC[C@H]1C=O | 0.0 |
| CC(=O)[C@@H]1CCCC[C@@H]1C=O | 2.1 |

### C6H10BF3O3 (±0.2 kcal/mol)

| isomer | relative enthalpy (kcal/mol) |
| --- | --- |
| OB(O)[C@@H]1CC[C@H](OC(F)(F)F)C1 | 0.0 |
| OB(O)[C@@H]1CC[C@@H](OC(F)(F)F)C1 | 1.1 |

### C6H6F4O2 (±0.2 kcal/mol)

| isomer | relative enthalpy (kcal/mol) |
| --- | --- |
| O=C(/C=C/[C@@H](O)CF)C(F)(F)F | 0.0 |
| O=C(/C=C\[C@@H](O)CF)C(F)(F)F | 1.4 |

### C13H13N5S (±0.8 kcal/mol)

| isomer | relative enthalpy (kcal/mol) |
| --- | --- |
| C[C@@](CN)(c1ccsn1)c1ncnc2cnccc12 | 0.0 |
| C[C@@H](c1cscn1)c1cc(Cc2ccncn2)[nH]n1 | 5.7 |
| NCc1nccc2cncc(SCc3cc[nH]n3)c12 | 14.5 |
| C=Cn1cc(SC)c([C@@H](C)c2nnccc2C#N)n1 | 52.3 |

### C11H12O3 (±0.2 kcal/mol)

| isomer | relative enthalpy (kcal/mol) |
| --- | --- |
| CC(=O)O/C=C\[C@@H]1C[C@@H]1c1ccco1 | 0.0 |
| CC(=O)O/C=C\[C@@H]1C[C@H]1c1ccco1 | 0.2 |
| CC(=O)O/C=C/[C@@H]1C[C@H]1c1ccco1 | 0.8 |
| CC(=O)O/C=C/[C@@H]1C[C@@H]1c1ccco1 | 1.1 |

### C9H16F2N2O (±0.2 kcal/mol)

| isomer | relative enthalpy (kcal/mol) |
| --- | --- |
| CO[C@@]12CCNC[C@]1(C(F)F)CCN2 | 0.0 |
| CO[C@@]12CCNC[C@@]1(C(F)F)CCN2 | 2.6 |